Calculated geometry (gas phase, Å, at the energy minimum)

17
C4H8BClO3
C 1.16 -1.75 0.09
H -0.97 0.32 1.22
H -1.07 3.67 1.13
B -0.66 2.00 0.25
H -0.86 1.54 -1.91
C -0.16 1.34 -1.10
C 1.10 -0.55 -0.48
Cl -1.04 -2.11 1.67
O -1.02 1.27 1.33
H -0.71 -2.51 -0.62
H 2.11 -2.09 0.49
O -0.73 3.36 0.29
H 0.80 1.76 -1.42
H 0.20 -3.65 0.40
C -0.04 -2.61 0.23
H 1.96 0.11 -0.56
O -0.06 -0.09 -1.01

Structure: OB(O)CO/C=C\CCl

27
C10H13BO3
H 0.26 3.09 -1.08
H -0.01 -0.25 1.57
O -1.00 1.99 3.59
C 0.12 -2.69 0.47
C 1.00 -1.84 -0.19
H 1.10 1.86 -2.97
H 2.04 -1.81 0.11
H 0.48 -3.33 1.27
H -1.16 -0.39 -2.35
H -1.91 -3.38 0.62
H -2.72 -1.91 -1.20
O 0.51 1.53 0.26
C 0.55 -1.00 -1.21
H -1.20 1.34 4.27
C 1.51 -0.07 -1.92
C -0.80 -1.04 -1.56
B -0.51 1.40 2.47
C -0.17 2.32 1.23
H 2.48 -0.12 -1.41
H 1.68 -0.46 -2.93
C 1.05 1.35 -2.02
H -1.09 2.73 0.81
C 0.59 2.06 -0.99
C -1.68 -1.90 -0.91
O -0.34 0.05 2.43
H 0.45 3.17 1.52
C -1.23 -2.72 0.11

Structure: OB(O)CO/C=C\Cc1ccccc1

14
C3H6BClO3
C 0.41 -1.70 0.65
O -0.78 2.70 -1.03
H -0.09 -2.55 1.08
B -1.07 1.50 -0.47
H 0.62 0.23 -1.17
H -1.56 3.25 -1.14
C 1.73 -1.69 0.46
H 0.86 0.90 0.44
Cl 2.68 -3.06 0.92
H 2.29 -0.87 0.03
O -2.35 1.19 -0.13
O -0.45 -0.71 0.34
H -2.39 0.31 0.25
C 0.11 0.48 -0.23

Structure: OB(O)CO/C=C/Cl

14
C4H7ClO2
C 1.10 -2.02 0.52
C 0.52 -0.63 0.48
H 1.31 0.12 0.45
H 0.32 -2.76 0.40
H -0.08 -0.47 1.39
O -0.31 -0.53 -0.65
C -0.90 0.68 -0.85
H 1.62 -2.18 1.46
C -0.80 1.76 -0.07
H -1.50 0.68 -1.74
H -1.93 2.87 -1.13
Cl 2.29 -2.27 -0.78
H -0.21 1.80 0.83
O -1.43 2.95 -0.32

Structure: O/C=C/OCCCl

11
C3H5FO2
H 0.84 1.03 -0.28
H -0.13 -1.69 -1.38
C 0.44 0.02 -0.30
O 0.52 -0.25 -2.67
H -1.54 0.47 1.22
C -0.63 0.16 1.74
C 0.25 -0.68 -1.41
O 0.21 -0.57 0.93
H 0.88 0.64 -2.64
H -0.84 -0.45 2.62
F -0.01 1.32 2.17

Structure: O/C=C/OCF

12
C3H6O3
C -1.04 -0.75 -0.48
H -0.29 0.82 2.23
H -0.46 -1.56 -0.06
H 2.00 0.78 1.64
O 1.85 0.31 -0.33
H 1.16 0.13 -0.99
O -1.11 0.33 0.41
C 1.28 0.56 0.87
C -0.01 0.56 1.22
O -0.39 -0.41 -1.69
H -2.06 -1.05 -0.67
H -0.92 0.27 -2.13

Structure: O/C=C\OCO